## Enthalpies of isomers, computed (gas phase, 298.15 K)

### C8H16N2 (±0.8 kJ/mol)

isomer	relative enthalpy (kJ/mol)
CN(C)C/C=N/CC1CC1	0.0
CN(C)C/C=N\CC1CC1	14.3

### C6H11N3O2 (±2 kJ/mol)

isomer	relative enthalpy (kJ/mol)
NC(=O)NC(=O)NC1CCC1	0.0
CC(=O)NC/N=C/CC(N)=O	30.7
CC(=O)N[C@H]1C(=O)N[C@@H]1CN	74.2
CN(C)[C@H]1NC(=O)[C@@H]1C(N)=O	90.7
CCOc1nc(OCN)c[nH]1	143.4
COc1cc([C@H](N)CO)[nH]n1	190.5
C[C@H](CCCO)C(=O)N=[N+]=[N-]	235.8
CC(C)(C)COc1nnon1	355.3